## Geometry and vibrations, calculated (gas phase, Å, at the energy minimum)

### Nc1nccnc1[C@H](CO)NC(=O)N[C@@H]1CCCN1, C11H18N6O2

Frequencies (harmonic, cm-1): 18, 27, 34, 48, 80, 107, 131, 138, 165, 195, 210, 236, 250, 287, 306, 318, 375, 417, 466, 474, 516, 552, 568, 591, 599, 605, 631, 665, 672, 688, 709, 757, 762, 791, 801, 816, 834, 847, 862, 915, 917, 923, 936, 952, 960, 972, 999, 1036, 1058, 1065, 1081, 1092, 1114, 1121, 1151, 1164, 1194, 1228, 1231, 1242, 1244, 1265, 1291, 1304, 1307, 1321, 1344, 1346, 1357, 1363, 1395, 1401, 1410, 1448, 1462, 1470, 1476, 1496, 1501, 1504, 1506, 1518, 1576, 1593, 1617, 1687, 1718, 3032, 3037, 3059, 3067, 3069, 3072, 3104, 3109, 3124, 3136, 3179, 3207, 3424, 3460, 3511, 3623, 3670, 3699
Zero-point energy: 822 kJ/mol
Entropy at 298.15 K (vibrations below 60 cm^-1 counted as 60): 558.7 J/(mol K)
Rotational constants (GHz): 0.678, 0.216, 0.196

37
Nc1nccnc1[C@H](CO)NC(=O)N[C@@H]1CCCN1 C11H18N6O2
C -1.5220 -0.5255 -1.0657
N 0.0405 -3.5196 -2.7701
O -1.3572 -1.6177 1.5207
H -2.3088 -1.1234 -0.6007
H 2.5193 3.3058 3.1190
O -1.1872 1.6404 -2.1287
C 1.6256 2.7152 3.3189
C 0.2215 -1.5701 -4.1265
H 1.2559 2.9962 4.3029
N -0.4049 -0.8086 -3.2153
N 0.9263 1.9724 1.1638
C -0.5768 -2.7652 -1.8599
N 0.0926 -0.0053 2.1918
H -0.4114 2.7241 2.5673
H -0.6971 1.1691 -2.8167
H -2.8100 0.4009 -2.5122
H 0.5438 -1.0906 -5.0388
C -0.8093 -1.3800 -2.0925
H 1.5430 0.6517 4.0586
H -2.7610 1.2150 -0.9391
C 0.4311 -2.9137 -3.8945
H 0.9288 -3.5324 -4.6295
H 1.7381 2.2955 0.6503
H 0.5982 3.9535 1.8038
H -0.2032 0.8252 -0.0927
C -0.6730 -0.6357 1.2295
N -0.6145 -0.1003 -0.0106
H 3.0190 1.0302 3.1899
H 1.9741 0.1739 1.2633
H 0.1283 -0.5603 3.0303
H -1.2160 -2.8418 0.1062
H -0.6945 -4.3232 -0.6133
C 1.2945 0.7571 1.8893
C -2.1575 0.7107 -1.6920
C 1.9466 1.2103 3.2151
N -1.0161 -3.3792 -0.7314
C 0.5934 2.9454 2.2099

### NC[C@H]1C[C@@H](Br)CO1, C5H10BrNO

Frequencies (harmonic, cm-1): 50, 109, 176, 206, 249, 280, 297, 353, 454, 605, 660, 782, 826, 862, 923, 936, 963, 989, 1024, 1084, 1105, 1121, 1150, 1196, 1210, 1225, 1279, 1287, 1325, 1343, 1358, 1392, 1414, 1428, 1496, 1505, 1526, 1650, 3002, 3027, 3038, 3072, 3078, 3111, 3125, 3144, 3515, 3602
Zero-point energy: 404 kJ/mol
Entropy at 298.15 K (vibrations below 60 cm^-1 counted as 60): 387.7 J/(mol K)
Rotational constants (GHz): 3.322, 0.648, 0.621

18
NC[C@H]1C[C@@H](Br)CO1 C5H10BrNO
H 0.4975 -1.4597 0.1846
C -1.8176 -0.2882 -0.1088
H -1.1653 -0.0570 -2.0128
C 0.5031 -0.6499 0.9124
C 1.7245 0.2228 0.7006
H 0.4393 -1.0593 1.9174
H -0.9800 0.8172 1.5183
H 1.8513 1.9842 -0.5982
H -2.6024 0.4714 -0.1859
N -1.3967 -0.8250 -1.3966
H 1.4050 0.4609 -1.4107
C 1.3017 1.0516 -0.4960
O -0.0623 1.3557 -0.2341
H -2.1502 -1.3382 -1.8311
Br 3.3566 -0.7651 0.3692
H -2.2059 -1.1029 0.5055
H 1.9326 0.8524 1.5612
C -0.6311 0.3291 0.6050